Calculated tautomeric equilibria (gas phase, 298.15 K, ±0.3 to 0.8 kcal/mol)

| tautomer A | tautomer B | ΔH (A to B) (kcal/mol) | ΔG (A to B) (kcal/mol) | B at equilibrium (%) |
| --- | --- | --- | --- | --- |
| C=CC(C=O)CN | C=CC(=CO)CN | 2.3 | 3.2 | <1 |
| CC(=O)CC1NC(=O)C1c1ccc([N+](=O)[O-])cc1 | C=C(O)CC1NC(=O)C1c1ccc([N+](=O)[O-])cc1 | 12.2 | 13.1 | <1 |
| CC(=O)CC1NC(=O)C1c1ccc([N+](=O)[O-])cc1 | C=C(O)CC1NC(O)=C1c1ccc([N+](=O)[O-])cc1 | 35.8 | 37.0 | <1 |
| CC(=O)CC1NC(=O)C1c1ccc([N+](=O)[O-])cc1 | CC(=O)CC1N=C(O)C1c1ccc([N+](=O)[O-])cc1 | 14.7 | 15.2 | <1 |
| CC(=O)CC1NC(=O)C1c1ccc([N+](=O)[O-])cc1 | C=C(O)CC1N=C(O)C1c1ccc([N+](=O)[O-])cc1 | 26.5 | 27.7 | <1 |